Calculated enthalpies of homolysis (gas phase, 298.15 K, some bonds left out, machine-learned potential, ±2 kJ/mol):

**C=CC(O)OCC=CC(=C)C**

bond: radicals formed; enthalpy of homolysis (kJ/mol)
C-C: [CH]=C + C=C(C)C=CCO[CH]O; 416
C-O: C=C[CH]OCC=CC(=C)C + [OH]; 352
C-O: C=C[CH]O + C=C(C)C=CC[O]; 313
C-O: C=CC([O])O + [CH2]C=CC(=C)C; 281
C-C: [CH2]OC(O)C=C + [CH]=CC(=C)C; 414
C-C: [CH]=CCOC(O)C=C + C=[C]C; 479
C-C: C=[C]C=CCOC(O)C=C + [CH3]; 388
C-H: [CH]=CC(O)OCC=CC(=C)C + [H]; 467
C-H: C=[C]C(O)OCC=CC(=C)C + [H]; 463
C-H: C=C[C](O)OCC=CC(=C)C + [H]; 353
O-H: C=CC([O])OCC=CC(=C)C + [H]; 446
C-H: C=CC(O)O[CH]C=CC(=C)C + [H]; 324
C-H: C=CC(O)OC[C]=CC(=C)C + [H]; 459
C-H: C=CC(O)OCC=[C]C(=C)C + [H]; 434
C-H: [CH]=C(C)C=CCOC(O)C=C + [H]; 472
C-H: [CH2]C(=C)C=CCOC(O)C=C + [H]; 380

**O=C1CC1C(F)F**

C-F: O=C1CC1[CH]F + [F]; 493
C-H: O=C1CC1[C](F)F + [H]; 419

**C1=CN(C2CC2)CC1**

C-N: C1=C[N]CC1 + [CH]1CC1; 317
C-H: [C]1=CN(C2CC2)CC1 + [H]; 488
C-H: [C]1=CCCN1C1CC1 + [H]; 486
C-H: C1=CN([C]2CC2)CC1 + [H]; 413
C-H: [CH]1CC1N1C=CCC1 + [H]; 458
C-H: [CH]1CC=CN1C1CC1 + [H]; 378
C-H: [CH]1C=CN(C2CC2)C1 + [H]; 341

**O=[N+]([O-])c1ccc(C2CCO2)cc1**

C-C: O=[N+]([O-])c1cc[c]cc1 + [CH]1CCO1; 426
C-H: O=[N+]([O-])c1[c]cc(C2CCO2)cc1 + [H]; 482
C-H: O=[N+]([O-])c1c[c]c(C2CCO2)cc1 + [H]; 479
C-H: O=[N+]([O-])c1ccc([C]2CCO2)cc1 + [H]; 334
C-H: O=[N+]([O-])c1ccc(C2[CH]CO2)cc1 + [H]; 428
C-H: O=[N+]([O-])c1ccc(C2C[CH]O2)cc1 + [H]; 401
C-N: O=[N+][O-] + [c]1ccc(C2CCO2)cc1; 310

**CC(C)(CNO)C1CC(F)([N+](=O)[O-])CN1C(=O)OC1CCCC1**

C-C: [CH3] + C[C](CNO)C1CC(F)([N+](=O)[O-])CN1C(=O)OC1CCCC1; 361
C-C: C[C](C)C1CC(F)([N+](=O)[O-])CN1C(=O)OC1CCCC1 + [CH2]NO; 345
C-N: [CH2]C(C)(C)C1CC(F)([N+](=O)[O-])CN1C(=O)OC1CCCC1 + [NH]O; 300
N-O: CC(C)(C[NH])C1CC(F)([N+](=O)[O-])CN1C(=O)OC1CCCC1 + [OH]; 268
C-C: C[C](C)CNO + O=C(OC1CCCC1)N1[CH]CC(F)([N+](=O)[O-])C1; 349
C-F: CC(C)(CNO)C1C[C]([N+](=O)[O-])CN1C(=O)OC1CCCC1 + [F]; 458
C-N: CC(C)(CNO)C1CC(F)([N+](=O)[O-])C[N]1 + O=[C]OC1CCCC1; 394
C-O: CC(C)(CNO)C1CC(F)([N+](=O)[O-])CN1[C]=O + [O]C1CCCC1; 423
C-O: CC(C)(CNO)C1CC(F)([N+](=O)[O-])CN1C([O])=O + [CH]1CCCC1; 377
C-H: [CH2]C(C)(CNO)C1CC(F)([N+](=O)[O-])CN1C(=O)OC1CCCC1 + [H]; 425
C-H: CC(C)([CH]NO)C1CC(F)([N+](=O)[O-])CN1C(=O)OC1CCCC1 + [H]; 395
N-H: CC(C)(C[N]O)C1CC(F)([N+](=O)[O-])CN1C(=O)OC1CCCC1 + [H]; 345
O-H: CC(C)(CN[O])C1CC(F)([N+](=O)[O-])CN1C(=O)OC1CCCC1 + [H]; 305
C-H: CC(C)(CNO)[C]1CC(F)([N+](=O)[O-])CN1C(=O)OC1CCCC1 + [H]; 410
C-H: CC(C)(CNO)C1[CH]C(F)([N+](=O)[O-])CN1C(=O)OC1CCCC1 + [H]; 409
C-H: CC(C)(CNO)C1CC(F)([N+](=O)[O-])[CH]N1C(=O)OC1CCCC1 + [H]; 387
C-H: CC(C)(CNO)C1CC(F)([N+](=O)[O-])CN1C(=O)O[C]1CCCC1 + [H]; 418
C-H: CC(C)(CNO)C1CC(F)([N+](=O)[O-])CN1C(=O)OC1[CH]CCC1 + [H]; 408
C-H: CC(C)(CNO)C1CC(F)([N+](=O)[O-])CN1C(=O)OC1C[CH]CC1 + [H]; 403

**CC(=O)CC(=O)NCC=O**

C-C: [CH3] + O=[C]CC(=O)NCC=O; 359
C-C: C[C]=O + [CH2]C(=O)NCC=O; 334
C-C: [CH2]C(C)=O + O=[C]NCC=O; 347
C-N: CC(=O)C[C]=O + [NH]CC=O; 414
C-N: CC(=O)CC([NH])=O + [CH2]C=O; 380
C-C: [CH2]NC(=O)CC(C)=O + [CH]=O; 319
C-H: [CH2]C(=O)CC(=O)NCC=O + [H]; 403
C-H: CC(=O)[CH]C(=O)NCC=O + [H]; 383
N-H: CC(=O)CC(=O)[N]CC=O + [H]; 469
C-H: CC(=O)CC(=O)N[CH]C=O + [H]; 336
C-H: CC(=O)CC(=O)NC[C]=O + [H]; 376

**Nc1ccc(CCBr)cc1**

C-N: [NH2] + BrCCc1cc[c]cc1; 437
C-C: Nc1cc[c]cc1 + [CH2]CBr; 426
C-C: [CH2]c1ccc(N)cc1 + [CH2]Br; 324
C-Br: [CH2]Cc1ccc(N)cc1 + [Br]; 302
N-H: [NH]c1ccc(CCBr)cc1 + [H]; 380
C-H: Nc1[c]cc(CCBr)cc1 + [H]; 474
C-H: Nc1c[c]c(CCBr)cc1 + [H]; 471
C-H: Nc1ccc([CH]CBr)cc1 + [H]; 358
C-H: Nc1ccc(C[CH]Br)cc1 + [H]; 415

**NCc1cnnc(O)c1**

C-N: [NH2] + [CH2]c1cnnc(O)c1; 311
C-C: [CH2]N + Oc1c[c]cnn1; 401
C-O: NCc1c[c]nnc1 + [OH]; 484
N-H: [NH]Cc1cnnc(O)c1 + [H]; 419
C-H: N[CH]c1cnnc(O)c1 + [H]; 327
C-H: NCc1[c]nnc(O)c1 + [H]; 456
O-H: NCc1cnnc([O])c1 + [H]; 418
C-H: NCc1[c]c(O)nnc1 + [H]; 475